# Reaction energies, calculated (gas phase, 298.15 K, ±3 kJ/mol)

{"reaction": "O=COB(O)N1CCNC1 + [H][H] (hydrogen) ⇌ OCOB(O)N1CCNC1", "heat_of_reaction_kj_per_mol": -17, "gibbs_energy_of_reaction_kj_per_mol": 19}
{"reaction": "O=[N+]([O-])c1n[nH]c(C(F)(F)F)c1[N+](=O)[O-] + O (water) ⇌ O=[N+]([O-])c1cc(C(F)(F)F)[nH]n1 + O[N+](=O)[O-] (nitric acid)", "heat_of_reaction_kj_per_mol": 60, "gibbs_energy_of_reaction_kj_per_mol": 54}